Calculated geometry and vibrations (isolated molecules, Å, at the energy minimum):

**C#CCO[C@]1(CF)C[C@H]2CCC[C@@H](C(C)(C)C)[C@@H]21, C16H25FO**

43
C#CCO[C@]1(CF)C[C@H]2CCC[C@@H](C(C)(C)C)[C@@H]21
C -2.207 -4.017 1.235
C -1.101 -3.575 1.425
C 0.246 -3.038 1.648
O 0.494 -1.883 0.859
C 0.316 -0.625 1.493
C 1.545 -0.230 2.272
F 1.679 -1.034 3.404
C -1.059 -0.467 2.212
C -1.629 -0.041 0.847
C -2.661 1.008 0.528
C -2.540 1.242 -0.984
C -1.112 1.551 -1.465
C -0.040 0.513 -1.056
C 1.382 0.858 -1.562
C 2.266 -0.385 -1.446
C 1.346 1.259 -3.039
C 2.012 1.999 -0.763
C -0.218 0.398 0.450
H -3.181 -4.405 1.070
H 0.397 -2.835 2.707
H 0.980 -3.783 1.343
H 2.448 -0.357 1.677
H 1.463 0.802 2.614
H -1.482 -1.337 2.706
H -1.009 0.365 2.916
H -1.862 -0.954 0.293
H -3.677 0.700 0.783
H -2.446 1.930 1.076
H -2.891 0.340 -1.495
H -3.198 2.054 -1.299
H -0.814 2.530 -1.074
H -1.140 1.645 -2.550
H -0.314 -0.450 -1.502
H 3.290 -0.149 -1.745
H 2.284 -0.784 -0.435
H 1.896 -1.178 -2.097
H 0.871 2.227 -3.189
H 0.808 0.517 -3.631
H 2.363 1.324 -3.428
H 2.178 1.722 0.278
H 2.981 2.259 -1.192
H 1.392 2.896 -0.781
H -0.055 1.387 0.896

Harmonic vibrations (cm^-1): 45, 50, 72, 79, 99, 121, 135, 147, 184, 211, 228, 246, 261, 269, 284, 288, 309, 316, 328, 348, 356, 375, 385, 418, 429, 447, 480, 504, 542, 551, 616, 638, 675, 704, 748, 774, 822, 865, 881, 889, 914, 934, 939, 948, 949, 958, 969, 993, 1010, 1017, 1040, 1041, 1049, 1060, 1079, 1091, 1104, 1122, 1130, 1145, 1174, 1207, 1220, 1229, 1241, 1254, 1263, 1280, 1285, 1288, 1304, 1310, 1318, 1332, 1342, 1352, 1376, 1381, 1396, 1401, 1404, 1413, 1420, 1431, 1434, 1484, 1488, 1490, 1491, 1492, 1495, 1499, 1503, 1504, 1510, 1516, 1523, 2172, 3000, 3008, 3017, 3019, 3023, 3024, 3028, 3032, 3042, 3058, 3064, 3069, 3071, 3078, 3090, 3094, 3098, 3101, 3106, 3111, 3117, 3122, 3137, 3144, 3461
Zero-point energy: 238.7 kcal/mol
Entropy at 298.15 K (vibrations below 60 cm^-1 counted as 60): 575.2 J/(mol K)
Rotational constants (GHz): 0.528, 0.333, 0.277

**OCCCOB(O)[C@H]1CO[C@@H](CN2CCCNCC2)[C@H]1Br, C13H26BBrN2O4**

47
OCCCOB(O)[C@H]1CO[C@@H](CN2CCCNCC2)[C@H]1Br
O -2.364 4.070 -2.989
C -1.213 3.693 -3.736
C -1.572 2.827 -4.932
C -2.194 1.515 -4.507
O -1.200 0.752 -3.834
B -1.515 -0.224 -2.943
O -2.781 -0.664 -2.688
C -0.346 -0.926 -2.149
C 1.083 -0.512 -2.489
O 1.866 -0.724 -1.305
C 1.014 -1.102 -0.233
C 1.569 -0.554 1.062
N 0.741 -0.943 2.195
C 0.759 0.102 3.214
C 0.122 -0.298 4.538
C 1.091 -0.990 5.501
N 1.556 -2.321 5.143
C 2.075 -2.450 3.788
C 1.034 -2.295 2.670
C -0.385 -0.673 -0.643
Br -0.727 1.233 -0.298
H -2.847 4.725 -3.495
H -0.656 4.575 -4.060
H -0.586 3.130 -3.048
H -2.272 3.362 -5.579
H -0.674 2.620 -5.518
H -2.553 0.956 -5.373
H -3.035 1.721 -3.839
H -3.473 -0.185 -3.146
H -0.443 -2.011 -2.264
H 1.504 -1.103 -3.302
H 1.137 0.544 -2.755
H 0.965 -2.200 -0.174
H 2.614 -0.880 1.166
H 1.579 0.532 0.987
H 0.227 0.956 2.791
H 1.787 0.444 3.421
H -0.762 -0.916 4.360
H -0.228 0.614 5.027
H 0.634 -1.063 6.488
H 1.972 -0.351 5.609
H 0.800 -2.984 5.263
H 2.518 -3.443 3.705
H 2.888 -1.731 3.658
H 1.359 -2.876 1.805
H 0.107 -2.762 3.018
H -1.172 -1.191 -0.110

Harmonic vibrations (cm^-1): 15, 19, 26, 32, 38, 47, 64, 77, 91, 114, 128, 151, 158, 196, 213, 219, 229, 246, 276, 280, 290, 307, 350, 372, 392, 417, 434, 454, 464, 486, 527, 531, 538, 547, 608, 659, 682, 741, 757, 772, 791, 835, 841, 863, 877, 888, 897, 926, 968, 979, 983, 987, 1001, 1009, 1033, 1037, 1047, 1051, 1074, 1077, 1096, 1113, 1116, 1132, 1140, 1141, 1153, 1186, 1188, 1202, 1209, 1216, 1240, 1248, 1258, 1259, 1262, 1284, 1299, 1322, 1328, 1331, 1345, 1356, 1366, 1370, 1380, 1380, 1382, 1387, 1394, 1403, 1408, 1415, 1422, 1423, 1443, 1446, 1472, 1475, 1480, 1491, 1493, 1505, 1514, 1516, 1518, 1524, 1532, 2919, 2953, 2969, 3007, 3014, 3020, 3020, 3030, 3031, 3031, 3040, 3053, 3062, 3072, 3073, 3077, 3080, 3083, 3089, 3099, 3104, 3117, 3167, 3512, 3846, 3875
Zero-point energy: 255.9 kcal/mol
Entropy at 298.15 K (vibrations below 60 cm^-1 counted as 60): 667.7 J/(mol K)
Rotational constants (GHz): 0.578, 0.114, 0.105

**OCCCOB(O)[C@H]1CO[C@@H](CN2CCCNCC2)[C@@H]1Br, C13H26BBrN2O4**

47
OCCCOB(O)[C@H]1CO[C@@H](CN2CCCNCC2)[C@@H]1Br
O -3.289 0.463 -6.124
C -2.027 0.959 -5.694
C -1.240 -0.214 -5.155
C -1.888 -0.838 -3.936
O -1.930 0.110 -2.873
B -1.344 -0.071 -1.660
O -1.526 0.915 -0.733
C -0.478 -1.341 -1.268
C 0.868 -1.357 -2.006
O 1.661 -0.438 -1.276
C 1.419 -0.695 0.106
C 1.535 0.626 0.848
N 1.209 0.489 2.257
C 2.216 -0.296 2.963
C 2.015 -0.352 4.475
C 0.559 -0.379 4.932
N 0.043 0.980 5.085
C -0.290 1.650 3.837
C 0.894 1.768 2.889
C 0.002 -1.296 0.184
Br 0.060 -3.092 0.973
H -3.827 1.202 -6.410
H -2.154 1.711 -4.912
H -1.488 1.414 -6.529
H -0.231 0.118 -4.903
H -1.158 -0.974 -5.934
H -2.914 -1.118 -4.164
H -1.344 -1.733 -3.633
H -2.073 1.621 -1.085
H -1.049 -2.251 -1.459
H 1.312 -2.359 -1.978
H 0.832 -1.012 -3.037
H 2.151 -1.422 0.463
H 2.547 1.028 0.682
H 0.820 1.309 0.391
H 2.171 -1.312 2.569
H 3.229 0.086 2.752
H 2.487 0.502 4.961
H 2.528 -1.245 4.836
H -0.040 -0.987 4.242
H 0.509 -0.846 5.916
H -0.782 0.957 5.668
H -1.088 1.137 3.281
H -0.640 2.653 4.089
H 1.758 2.200 3.411
H 0.611 2.468 2.103
H -0.636 -0.736 0.856

Harmonic vibrations (cm^-1): 16, 18, 26, 33, 47, 49, 78, 82, 100, 106, 136, 158, 164, 178, 197, 223, 249, 254, 277, 286, 296, 324, 329, 380, 394, 397, 442, 446, 461, 473, 533, 536, 556, 594, 636, 650, 728, 737, 754, 788, 801, 820, 852, 874, 884, 889, 915, 941, 951, 968, 986, 990, 1005, 1016, 1041, 1062, 1064, 1078, 1095, 1097, 1106, 1121, 1128, 1133, 1138, 1142, 1165, 1193, 1202, 1204, 1220, 1227, 1240, 1249, 1252, 1258, 1276, 1281, 1290, 1294, 1306, 1329, 1333, 1336, 1350, 1368, 1371, 1372, 1380, 1386, 1392, 1394, 1413, 1430, 1436, 1439, 1443, 1460, 1469, 1484, 1489, 1495, 1500, 1502, 1507, 1519, 1525, 1528, 1530, 2923, 2941, 2958, 2971, 2985, 3001, 3022, 3042, 3046, 3048, 3061, 3064, 3066, 3066, 3073, 3081, 3082, 3096, 3098, 3102, 3112, 3119, 3166, 3536, 3843, 3865
Zero-point energy: 256.5 kcal/mol
Entropy at 298.15 K (vibrations below 60 cm^-1 counted as 60): 664.5 J/(mol K)
Rotational constants (GHz): 0.413, 0.117, 0.104